**Calculated conformers (gas phase, atoms numbered as in the SMILES, hydrogens last, ±0.1 kcal/mol)**

**C#C[C@]1(F)CC[C@]2(NC(C)=O)C[C@H](C(F)(F)F)C[C@@H]2C1**

conformer	shape	ΔE (kcal/mol)
1	C6-C7-N8-C9 64°; C7-N8-C9-C10 -177°; C12-C13-C14-F15 -61°; C2 on C3 equatorial; F4 on C3 axial; N8 on C7 equatorial; C12 on C7 axial; C18 on C19 equatorial	0.00
2	C6-C7-N8-C9 -61°; C7-N8-C9-C10 174°; C12-C13-C14-F15 -59°	0.41
3	C6-C7-N8-C9 -60°; C7-N8-C9-C10 171°; C12-C13-C14-F15 61°	0.42
4	C6-C7-N8-C9 -60°; C7-N8-C9-C10 171°; C12-C13-C14-F15 -179°	0.58
5	C6-C7-N8-C9 179°; C7-N8-C9-C10 -170°; C12-C13-C14-F15 -60°	1.18

**C#C[C@]1(F)CC[C@]2(NC(C)=O)C[C@@H](C(F)(F)F)C[C@H]2C1**

conformer	shape	ΔE (kcal/mol)
1	C6-C7-N8-C9 -68°; C7-N8-C9-C10 -174°; C12-C13-C14-F15 -62°; C2 on C3 axial; F4 on C3 equatorial; N8 on C7 axial; C12 on C7 equatorial; C18 on C19 equatorial	0.00
2	C6-C7-N8-C9 -70°; C7-N8-C9-C10 -7°; C12-C13-C14-F15 -63°; C2 on C3 axial; F4 on C3 equatorial; N8 on C7 axial; C12 on C7 equatorial; C18 on C19 equatorial	5.72
3	C6-C7-N8-C9 -66°; C7-N8-C9-C10 9°; C12-C13-C14-F15 -62°; C2 on C3 axial; F4 on C3 equatorial; N8 on C7 axial; C12 on C7 equatorial; C18 on C19 equatorial	5.80
4	C6-C7-N8-C9 61°; C7-N8-C9-C10 -179°; C12-C13-C14-F15 177°; C2 on C3 axial; F4 on C3 equatorial; N8 on C7 axial; C12 on C7 equatorial; C18 on C19 equatorial	6.24
5	C6-C7-N8-C9 -65°; C7-N8-C9-C10 175°; C12-C13-C14-F15 58°	6.32

**C#C[C@]1(F)CCC[C@](CCO)(O[C@@H]2C[C@@H](C(=O)O)[C@@H](C)CN2)C1**

conformer	shape	ΔE (kcal/mol)
1	C7-C8-C9-C10 -48°; C8-C9-C10-O11 -55°; C9-C10-O11-H35 15°; C7-C8-O12-C13 -50°; C8-O12-C13-C14 -135°; hydrogen bond O11-H···O12 1.88 Å	0.00
2	C7-C8-C9-C10 -170°; C8-C9-C10-O11 75°; C9-C10-O11-H35 -48°; C7-C8-O12-C13 -54°; C8-O12-C13-C14 -141°; hydrogen bond O11-H···O12 1.94 Å	0.12
3	C7-C8-C9-C10 -175°; C8-C9-C10-O11 90°; C9-C10-O11-H35 170°; C7-C8-O12-C13 67°; C8-O12-C13-C14 -98°; hydrogen bond N22-H···O11 2.22 Å	1.09
4	C7-C8-C9-C10 -51°; C8-C9-C10-O11 -60°; C9-C10-O11-H35 12°; C7-C8-O12-C13 -47°; C8-O12-C13-C14 -145°; hydrogen bond O11-H···O12 1.90 Å	1.93
5	C7-C8-C9-C10 -55°; C8-C9-C10-O11 87°; C9-C10-O11-H35 -178°; C7-C8-O12-C13 -172°; C8-O12-C13-C14 -114°	2.16

**C#C[C@]1(F)CCC[C@@](CCO)(O[C@H]2C[C@H](C(=O)O)[C@@H](C)CN2)C1**

conformer	shape	ΔE (kcal/mol)
1	C7-C8-C9-C10 164°; C8-C9-C10-O11 68°; C9-C10-O11-H35 -170°; C7-C8-O12-C13 65°; C8-O12-C13-C14 113°; C2 on C3 axial; F4 on C3 equatorial; C9 on C8 axial; O12 on C8 equatorial; O12 on C13 axial; C16 on C15 equatorial; C20 on C19 equatorial	0.00
2	C7-C8-C9-C10 61°; C8-C9-C10-O11 72°; C9-C10-O11-H35 -41°; C7-C8-O12-C13 76°; C8-O12-C13-C14 162°; hydrogen bond O11-H···O12 1.91 Å	4.45
3	C7-C8-C9-C10 56°; C8-C9-C10-O11 177°; C9-C10-O11-H35 -177°; C7-C8-O12-C13 51°; C8-O12-C13-C14 144°	4.97
4	C7-C8-C9-C10 -176°; C8-C9-C10-O11 82°; C9-C10-O11-H35 68°; C7-C8-O12-C13 -58°; C8-O12-C13-C14 137°	6.47
5	C7-C8-C9-C10 -38°; C8-C9-C10-O11 -60°; C9-C10-O11-H35 -174°; C7-C8-O12-C13 -174°; C8-O12-C13-C14 134°	6.72

**C#C[C@]1(F)CCN1/C=N/O**

conformer	shape	ΔE (kcal/mol)
1	C6-N7-C8-N9 20°; C8-N9-O10-H17 -179°	0.00
2	C6-N7-C8-N9 -18°; C8-N9-O10-H17 -180°	0.82
3	C6-N7-C8-N9 -154°; C8-N9-O10-H17 178°	3.27
4	C6-N7-C8-N9 151°; C8-N9-O10-H17 178°	4.04

**C#C[C@]1(F)CN[C@H]2CCN[C@@]2([C@@H](C#Cn2cnnn2)CO)C1**

conformer	shape	ΔE (kcal/mol)
1	N10-C11-C12-C13 -67°; C11-C12-C20-O21 -67°; C12-C20-O21-H37 46°; C2 on C3 equatorial; F4 on C3 axial; C8 on C7 equatorial; N10 on C11 axial; C12 on C11 equatorial; hydrogen bond O21-H···N10 1.92 Å	0.00
2	N10-C11-C12-C13 -157°; C11-C12-C20-O21 69°; C12-C20-O21-H37 -48°; C2 on C3 equatorial; F4 on C3 axial; C8 on C7 equatorial; N10 on C11 axial; C12 on C11 equatorial; hydrogen bond O21-H···N10 1.92 Å	0.46
3	N10-C11-C12-C13 -176°; C11-C12-C20-O21 163°; C12-C20-O21-H37 179°; C2 on C3 equatorial; F4 on C3 axial; C8 on C7 equatorial; N10 on C11 axial; C12 on C11 equatorial	3.20
4	N10-C11-C12-C13 -54°; C11-C12-C20-O21 85°; C12-C20-O21-H37 179°; C2 on C3 equatorial; F4 on C3 axial; C8 on C7 equatorial; N10 on C11 axial; C12 on C11 equatorial	4.85
5	N10-C11-C12-C13 55°; C11-C12-C20-O21 57°; C12-C20-O21-H37 -64°; hydrogen bond O21-H···N6 1.94 Å	6.20